Conformers of NCC(=O)CC(=O)CF, computed (gas phase, atoms numbered as in the SMILES, hydrogens last, ±0.4 kJ/mol)

conformer,shape,energy above the lowest (kJ/mol)
1,H10-N1-C2-C3 56°; N1-C2-C3-O4 -5°; C2-C3-C5-C6 161°; C3-C5-C6-O7 119°; C5-C6-C8-F9 -13°,0.0
2,H10-N1-C2-C3 161°; N1-C2-C3-O4 163°; C2-C3-C5-C6 75°; C3-C5-C6-O7 6°; C5-C6-C8-F9 -5°,3.2
3,H10-N1-C2-C3 31°; N1-C2-C3-O4 -16°; C2-C3-C5-C6 158°; C3-C5-C6-O7 121°; C5-C6-C8-F9 -14°,3.3
4,H10-N1-C2-C3 -46°; N1-C2-C3-O4 8°; C2-C3-C5-C6 80°; C3-C5-C6-O7 -6°; C5-C6-C8-F9 8°,4.3